Calculated conformers (isolated molecules, atoms numbered as in the SMILES, hydrogens last, ±0.1 kcal/mol)

**OC[C@@H](CCl)COC(F)(F)F**

conformer  shape                                                                                                                         relative energy (kcal/mol)
1          H12-O1-C2-C3 -58°; O1-C2-C3-C4 -49°; C2-C3-C4-Cl5 -171°; C2-C3-C6-O7 -59°; C3-C6-O7-C8 -175°; hydrogen bond O1-H···O7 2.13 Å  0.00
2          H12-O1-C2-C3 -84°; O1-C2-C3-C4 48°; C2-C3-C4-Cl5 54°; C2-C3-C6-O7 173°; C3-C6-O7-C8 -179°                                     0.12
3          H12-O1-C2-C3 -172°; O1-C2-C3-C4 -59°; C2-C3-C4-Cl5 -170°; C2-C3-C6-O7 63°; C3-C6-O7-C8 -179°                                  0.23
4          H12-O1-C2-C3 175°; O1-C2-C3-C4 171°; C2-C3-C4-Cl5 62°; C2-C3-C6-O7 176°; C3-C6-O7-C8 -179°                                    0.23
5          H12-O1-C2-C3 -180°; O1-C2-C3-C4 58°; C2-C3-C4-Cl5 65°; C2-C3-C6-O7 65°; C3-C6-O7-C8 -179°                                     0.38

**OC[C@@H](CCl)Cc1ccc(Cl)cc1**

conformer  shape                                                                                         relative energy (kcal/mol)
1          H14-O1-C2-C3 -85°; O1-C2-C3-C4 51°; C2-C3-C4-Cl5 58°; C2-C3-C6-C7 176°; C3-C6-C7-C8 103°      0.00
2          H14-O1-C2-C3 180°; O1-C2-C3-C4 -63°; C2-C3-C4-Cl5 -170°; C2-C3-C6-C7 63°; C3-C6-C7-C8 75°     0.65
3          H14-O1-C2-C3 60°; O1-C2-C3-C4 -81°; C2-C3-C4-Cl5 65°; C2-C3-C6-C7 173°; C3-C6-C7-C8 -76°      0.79
4          H14-O1-C2-C3 -67°; O1-C2-C3-C4 -178°; C2-C3-C4-Cl5 -173°; C2-C3-C6-C7 -63°; C3-C6-C7-C8 -93°  0.81
5          H14-O1-C2-C3 168°; O1-C2-C3-C4 -62°; C2-C3-C4-Cl5 -65°; C2-C3-C6-C7 171°; C3-C6-C7-C8 109°    0.95